Effects of one substituent, computed (isolated molecules, 298.15 K, machine-learned potential, ±2 kJ/mol)

**Bond dissociation enthalpy**

substituent: molecule, product, bond dissociation enthalpy (kJ/mol)
methyl: CCS(=O)(=O)NCC(F)(F)F, CCS([NH])(=O)=O + [CH2]C(F)(F)F, 371
ethyl: CCCS(=O)(=O)NCC(F)(F)F, CCCS([NH])(=O)=O + [CH2]C(F)(F)F, 371
cyclopropyl: O=S(=O)(CC1CC1)NCC(F)(F)F, [NH]S(=O)(=O)CC1CC1 + [CH2]C(F)(F)F, 371
H: CS(=O)(=O)NCC(F)(F)F, CS([NH])(=O)=O + [CH2]C(F)(F)F, 372
isopropyl: CC(C)CS(=O)(=O)NCC(F)(F)F, CC(C)CS([NH])(=O)=O + [CH2]C(F)(F)F, 372
tert-butyl: CC(C)(C)CS(=O)(=O)NCC(F)(F)F, CC(C)(C)CS([NH])(=O)=O + [CH2]C(F)(F)F, 373
hydroxymethyl: O=S(=O)(CCO)NCC(F)(F)F, [NH]S(=O)(=O)CCO + [CH2]C(F)(F)F, 374
amino: NCS(=O)(=O)NCC(F)(F)F, [NH]S(=O)(=O)CN + [CH2]C(F)(F)F, 374
formyl: O=CCS(=O)(=O)NCC(F)(F)F, [NH]S(=O)(=O)CC=O + [CH2]C(F)(F)F, 375
aminomethyl: NCCS(=O)(=O)NCC(F)(F)F, [NH]S(=O)(=O)CCN + [CH2]C(F)(F)F, 375
methoxy: COCS(=O)(=O)NCC(F)(F)F, COCS([NH])(=O)=O + [CH2]C(F)(F)F, 376
vinyl: C=CCS(=O)(=O)NCC(F)(F)F, C=CCS([NH])(=O)=O + [CH2]C(F)(F)F, 377
phenyl: O=S(=O)(Cc1ccccc1)NCC(F)(F)F, [NH]S(=O)(=O)Cc1ccccc1 + [CH2]C(F)(F)F, 378
dimethylamino: CN(C)CS(=O)(=O)NCC(F)(F)F, CN(C)CS([NH])(=O)=O + [CH2]C(F)(F)F, 378
hydroxy: O=S(=O)(CO)NCC(F)(F)F, [NH]S(=O)(=O)CO + [CH2]C(F)(F)F, 378
ethynyl: C#CCS(=O)(=O)NCC(F)(F)F, C#CCS([NH])(=O)=O + [CH2]C(F)(F)F, 379
acetoxy: CC(=O)OCS(=O)(=O)NCC(F)(F)F, CC(=O)OCS([NH])(=O)=O + [CH2]C(F)(F)F, 379
acetamido: CC(=O)NCS(=O)(=O)NCC(F)(F)F, CC(=O)NCS([NH])(=O)=O + [CH2]C(F)(F)F, 379
benzyl: O=S(=O)(CCc1ccccc1)NCC(F)(F)F, [NH]S(=O)(=O)CCc1ccccc1 + [CH2]C(F)(F)F, 379
trifluoromethyl: O=S(=O)(CC(F)(F)F)NCC(F)(F)F, [NH]S(=O)(=O)CC(F)(F)F + [CH2]C(F)(F)F, 380
mercapto: O=S(=O)(CS)NCC(F)(F)F, [NH]S(=O)(=O)CS + [CH2]C(F)(F)F, 380
carbamoyl: NC(=O)CS(=O)(=O)NCC(F)(F)F, [NH]S(=O)(=O)CC(N)=O + [CH2]C(F)(F)F, 380
bromo: O=S(=O)(CBr)NCC(F)(F)F, [NH]S(=O)(=O)CBr + [CH2]C(F)(F)F, 381
chloro: O=S(=O)(CCl)NCC(F)(F)F, [NH]S(=O)(=O)CCl + [CH2]C(F)(F)F, 381
acetyl: CC(=O)CS(=O)(=O)NCC(F)(F)F, CC(=O)CS([NH])(=O)=O + [CH2]C(F)(F)F, 381
fluoro: O=S(=O)(CF)NCC(F)(F)F, [NH]S(=O)(=O)CF + [CH2]C(F)(F)F, 381
cyano: N#CCS(=O)(=O)NCC(F)(F)F, N#CCS([NH])(=O)=O + [CH2]C(F)(F)F, 382
methylsulfonyl: CS(=O)(=O)CS(=O)(=O)NCC(F)(F)F, CS(=O)(=O)CS([NH])(=O)=O + [CH2]C(F)(F)F, 384
methoxycarbonyl: COC(=O)CS(=O)(=O)NCC(F)(F)F, COC(=O)CS([NH])(=O)=O + [CH2]C(F)(F)F, 384
methylthio: CSCS(=O)(=O)NCC(F)(F)F, CSCS([NH])(=O)=O + [CH2]C(F)(F)F, 386
carboxy: O=C(O)CS(=O)(=O)NCC(F)(F)F, [NH]S(=O)(=O)CC(=O)O + [CH2]C(F)(F)F, 386
nitro: O=[N+]([O-])CS(=O)(=O)NCC(F)(F)F, [NH]S(=O)(=O)C[N+](=O)[O-] + [CH2]C(F)(F)F, 389

carbamoyl: CS(=O)(=O)c1cncc(C(N)=O)c1, CS(=O)(=O)c1[c]c(C(N)=O)cnc1 + [H], 469
tert-butyl: CC(C)(C)c1cncc(S(C)(=O)=O)c1, CC(C)(C)c1[c]c(S(C)(=O)=O)cnc1 + [H], 471
dimethylamino: CN(C)c1cncc(S(C)(=O)=O)c1, CN(C)c1[c]c(S(C)(=O)=O)cnc1 + [H], 472
acetyl: CC(=O)c1cncc(S(C)(=O)=O)c1, CC(=O)c1[c]c(S(C)(=O)=O)cnc1 + [H], 472
isopropyl: CC(C)c1cncc(S(C)(=O)=O)c1, CC(C)c1[c]c(S(C)(=O)=O)cnc1 + [H], 473
cyclopropyl: CS(=O)(=O)c1cncc(C2CC2)c1, CS(=O)(=O)c1[c]c(C2CC2)cnc1 + [H], 474
vinyl: C=Cc1cncc(S(C)(=O)=O)c1, C=Cc1[c]c(S(C)(=O)=O)cnc1 + [H], 475
methylthio: CSc1cncc(S(C)(=O)=O)c1, CSc1[c]c(S(C)(=O)=O)cnc1 + [H], 475
methyl: Cc1cncc(S(C)(=O)=O)c1, Cc1[c]c(S(C)(=O)=O)cnc1 + [H], 475
acetamido: CC(=O)Nc1cncc(S(C)(=O)=O)c1, CC(=O)Nc1[c]c(S(C)(=O)=O)cnc1 + [H], 475
ethyl: CCc1cncc(S(C)(=O)=O)c1, CCc1[c]c(S(C)(=O)=O)cnc1 + [H], 475
phenyl: CS(=O)(=O)c1cncc(-c2ccccc2)c1, CS(=O)(=O)c1[c]c(-c2ccccc2)cnc1 + [H], 476
benzyl: CS(=O)(=O)c1cncc(Cc2ccccc2)c1, CS(=O)(=O)c1[c]c(Cc2ccccc2)cnc1 + [H], 476
hydroxymethyl: CS(=O)(=O)c1cncc(CO)c1, CS(=O)(=O)c1[c]c(CO)cnc1 + [H], 476
H: 3-methylsulfonylpyridine (CS(=O)(=O)c1cccnc1), CS(=O)(=O)c1[c]ccnc1 + [H], 476
aminomethyl: CS(=O)(=O)c1cncc(CN)c1, CS(=O)(=O)c1[c]c(CN)cnc1 + [H], 476
methoxy: COc1cncc(S(C)(=O)=O)c1, COc1[c]c(S(C)(=O)=O)cnc1 + [H], 477
mercapto: CS(=O)(=O)c1cncc(S)c1, CS(=O)(=O)c1[c]c(S)cnc1 + [H], 477
acetoxy: CC(=O)Oc1cncc(S(C)(=O)=O)c1, CC(=O)Oc1[c]c(S(C)(=O)=O)cnc1 + [H], 479
amino: CS(=O)(=O)c1cncc(N)c1, CS(=O)(=O)c1[c]c(N)cnc1 + [H], 479
formyl: CS(=O)(=O)c1cncc(C=O)c1, CS(=O)(=O)c1[c]c(C=O)cnc1 + [H], 479
hydroxy: CS(=O)(=O)c1cncc(O)c1, CS(=O)(=O)c1[c]c(O)cnc1 + [H], 480
methoxycarbonyl: COC(=O)c1cncc(S(C)(=O)=O)c1, COC(=O)c1[c]c(S(C)(=O)=O)cnc1 + [H], 480
carboxy: CS(=O)(=O)c1cncc(C(=O)O)c1, CS(=O)(=O)c1[c]c(C(=O)O)cnc1 + [H], 481
methylsulfonyl: CS(=O)(=O)c1cncc(S(C)(=O)=O)c1, CS(=O)(=O)c1[c]c(S(C)(=O)=O)cnc1 + [H], 481
ethynyl: C#Cc1cncc(S(C)(=O)=O)c1, C#Cc1[c]c(S(C)(=O)=O)cnc1 + [H], 481
bromo: CS(=O)(=O)c1cncc(Br)c1, CS(=O)(=O)c1[c]c(Br)cnc1 + [H], 482
trifluoromethyl: CS(=O)(=O)c1cncc(C(F)(F)F)c1, CS(=O)(=O)c1[c]c(C(F)(F)F)cnc1 + [H], 482
cyano: CS(=O)(=O)c1cncc(C#N)c1, CS(=O)(=O)c1[c]c(C#N)cnc1 + [H], 484
chloro: CS(=O)(=O)c1cncc(Cl)c1, CS(=O)(=O)c1[c]c(Cl)cnc1 + [H], 484
fluoro: CS(=O)(=O)c1cncc(F)c1, CS(=O)(=O)c1[c]c(F)cnc1 + [H], 488
nitro: CS(=O)(=O)c1cncc([N+](=O)[O-])c1, CS(=O)(=O)c1[c]c([N+](=O)[O-])cnc1 + [H], 488

**Deprotonation enthalpy**

substituent: molecule, product, deprotonation enthalpy (kJ/mol)
nitro: O=C(S)C[N+](=O)[O-], O=C(S)[CH-][N+](=O)[O-], 1353
4-nitrophenyl: O=C(S)Cc1ccc([N+](=O)[O-])cc1, O=C(S)[CH-]c1ccc([N+](=O)[O-])cc1, 1367
4-cyanophenyl: N#Cc1ccc(CC(=O)S)cc1, N#Cc1ccc([CH-]C(=O)S)cc1, 1379
cyano: N#CCC(=O)S, N#C[CH-]C(=O)S, 1379
4-(trifluoromethyl)phenyl: O=C(S)Cc1ccc(C(F)(F)F)cc1, O=C(S)[CH-]c1ccc(C(F)(F)F)cc1, 1396
carbamoyl: NC(=O)CC(=O)S, NC(=O)[CH-]C(=O)S, 1400
dihydroxyboryl: O=C(S)CB(O)O, O=C(S)[CH-]B(O)O, 1422
carboxymethyl: O=C(O)CCC(=O)S, O=C(S)[CH-]CC(=O)O, 1424
trifluoromethyl: O=C(S)CC(F)(F)F, O=C(S)[CH-]C(F)(F)F, 1424
2-thienyl: O=C(S)Cc1cccs1, O=C(S)[CH-]c1cccs1, 1426
ethynyl: C#CCC(=O)S, C#C[CH-]C(=O)S, 1431
phenyl: O=C(S)Cc1ccccc1, O=C(S)[CH-]c1ccccc1, 1433
silyl: O=C(S)C[SiH3], O=C(S)[CH-][SiH3], 1445
propynyl: CC#CCC(=O)S, CC#C[CH-]C(=O)S, 1449
4-aminophenyl: Nc1ccc(CC(=O)S)cc1, Nc1ccc([CH-]C(=O)S)cc1, 1449
cyanomethyl: N#CCCC(=O)S, N#CC[CH-]C(=O)S, 1450
trifluoromethoxy: O=C(S)COC(F)(F)F, O=C(S)[CH-]OC(F)(F)F, 1451
acetamido: CC(=O)NCC(=O)S, CC(=O)N[CH-]C(=O)S, 1453
dimethylphosphino: CP(C)CC(=O)S, CP(C)[CH-]C(=O)S, 1455
2-hydroxyethyl: O=C(S)CCCO, O=C(S)[CH-]CCO, 1459
bromo: O=C(S)CBr, O=C(S)[CH-]Br, 1460
oxiranyl: O=C(S)CC1CO1, O=C(S)[CH-]C1CO1, 1462
trimethylsilyl: C[Si](C)(C)CC(=O)S, C[Si](C)(C)[CH-]C(=O)S, 1465
chloro: O=C(S)CCl, O=C(S)[CH-]Cl, 1466
acetoxy: CC(=O)OCC(=O)S, CC(=O)O[CH-]C(=O)S, 1469
methoxymethyl: COCCC(=O)S, COC[CH-]C(=O)S, 1473
hydroxymethyl: O=C(S)CCO, O=C(S)[CH-]CO, 1474
propargyl: C#CCCC(=O)S, C#CC[CH-]C(=O)S, 1485
aminomethyl: NCCC(=O)S, NC[CH-]C(=O)S, 1488
hydroxy: O=C(S)CO, O=C(S)[CH-]O, 1488
allyl: C=CCCC(=O)S, C=CC[CH-]C(=O)S, 1490
cyclobutyl: O=C(S)CC1CCC1, O=C(S)[CH-]C1CCC1, 1492
tert-butyl: CC(C)(C)CC(=O)S, CC(C)(C)[CH-]C(=O)S, 1493
fluoro: O=C(S)CF, O=C(S)[CH-]F, 1493
methoxy: COCC(=O)S, CO[CH-]C(=O)S, 1499
isopropyl: CC(C)CC(=O)S, CC(C)[CH-]C(=O)S, 1500
amino: NCC(=O)S, N[CH-]C(=O)S, 1500
dimethylamino: CN(C)CC(=O)S, CN(C)[CH-]C(=O)S, 1501
ethyl: CCCC(=O)S, CC[CH-]C(=O)S, 1503
H: CC(=O)S, [CH2-]C(=O)S, 1506